# Enthalpies of isomers (computed, gas phase, 298.15 K, from a machine-learned potential, ±0.19 kcal/mol)

## C6H12N2O

isomer                    enthalpy above the lowest of these (kcal/mol)
C[C@@H]1NCC[C@@H]1C(N)=O  0.0
C[C@@H]1NCC[C@H]1C(N)=O   0.2

## C5H9NO2S

isomer                           enthalpy above the lowest of these (kcal/mol)
CC(=O)[C@@H]1N[C@H]1[S@@](C)=O   0.0
CC(=O)[C@@H]1N[C@H]1[S@](C)=O    0.1
CC(=O)[C@@H]1N[C@@H]1[S@@](C)=O  2.7
CC(=O)[C@@H]1N[C@@H]1[S@](C)=O   3.5